**Computed reaction thermochemistry (isolated molecules, 298.15 K, ±0.6 kcal/mol)**

reaction: ΔH (kcal/mol)
C[Si](C)(C)C=CC=O + [H][H] ⇌ C[Si](C)(C)C=CCO: -14.9
C[Si](C)(C)C=CC=O + Cl ⇌ C[Si](C)(C)C(Cl)CC=O: -11.4
C[Si](C)(C)C=CC=O + Cl ⇌ C[Si](C)(C)CC(Cl)C=O: -12.0
C[Si](C)(C)C=CC=O + Br ⇌ C[Si](C)(C)CC(Br)C=O: -14.4
C[Si](C)(C)C=CC=O + O ⇌ C[Si](C)(C)C=CC(O)O: -4.4
C[Si](C)(C)C=CC=O + C#N ⇌ C[Si](C)(C)C=CC(O)C#N: -10.9
C[Si](C)(C)C=CC=O + C ⇌ C=C[Si](C)(C)C + CC=O: 6.3
C[Si](C)(C)C=CC=O + OO ⇌ C[Si](C)(C)C=CC(=O)O + O: -87.0